**Reaction enthalpies from bond strengths (computed, gas phase, 298.15 K, bond dissociation enthalpies in kcal/mol, ±0.5 kcal/mol)**

CC(C)CC=NCS + Br (hydrogen bromide) -> SCN=CCBr + CCC (propane)
Broken: C-C in CC(C)CC=NCS 76.9, Br-H in Br (hydrogen bromide) 87.2
Formed: C-Br in SCN=CCBr 58.2, C-H in CCC (propane) 98.4
ΔH = 164.1 - 156.6 = 7.5 kcal/mol

CC(C)CN=CCBr + OO (hydrogen peroxide) -> CC(C)CN=C(O)CBr + O (water)
Broken: C-H in CC(C)CN=CCBr 98.8, O-O in OO (hydrogen peroxide) 50.1
Formed: C-O in CC(C)CN=C(O)CBr 105.8, H-O in O (water) 118.6
ΔH = 148.9 - 224.4 = -75.5 kcal/mol

CC(C)CN=CCC#N + O (water) -> N#CCO + C=NCC(C)C
Broken: C-C in CC(C)CN=CCC#N 82.0, O-H in O (water) 118.6
Formed: C-O in N#CCO 83.3, C-H in C=NCC(C)C 96.6
ΔH = 200.6 - 179.9 = 20.7 kcal/mol